## Tautomeric equilibria (calculated, gas phase, 298.15 K, ±0.5 kcal/mol)

tautomer A: tautomer B; ΔH (A to B) (kcal/mol); ΔG (A to B) (kcal/mol)
- CN(C)CNC(=O)NCC=O: CN(C)CN=C(O)NC=CO; 18.8; 18.5
- CN(C)CNC(=O)NCC=O: CN(C)CNC(O)=NC=CO; 21.4; 21.1
- CN(C)CNC(=O)NCC=O: CN(C)CN=C(O)NCC=O; 12.3; 12.5
- CN(C)CNC(=O)NCC=O: CN(C)CNC(=O)NC=CO; 5.7; 5.7
- CN(C)CNC(=O)NCF: CN(C)CN=C(O)NCF; 12.4; 12.7
- CN(C)CNC(=O)NCF: CN(C)CNC(O)=NCF; 17.2; 17.4
- CN(C)CNC(=O)NCN(C)C: CN(C)CN=C(O)NCN(C)C; 13.2; 13.2
- CN(C)CNC(=O)NCO: CN(C)CN=C(O)NCO; 11.8; 12.5
- CN(C)CNC(=O)NCO: CN(C)CNC(O)=NCO; 19.3; 19.4
- CN(C)CNC(=O)NCS: CN(C)CN=C(O)NCS; 12.2; 12.7
- CN(C)CNC(=O)NCS: CN(C)CNC(O)=NCS; 17.3; 17.4
- CN(C)CNC(=O)NC[N+](=O)[O-]: CN(C)CN=C(O)NC[N+](=O)[O-]; 11.7; 12.4
- CN(C)CNC(=O)NC[N+](=O)[O-]: CN(C)CNC(=O)NC=[N+]([O-])O; 15.6; 14.5
- CN(C)CNC(=O)NC[N+](=O)[O-]: CN(C)CN=C(O)NC=[N+]([O-])O; 23.6; 23.5
- CN(C)CNC(=O)NC[N+](=O)[O-]: CN(C)CNC(O)=NC=[N+]([O-])O; 19.6; 19.9
- CNC(=O)NCC(=O)OC: CNC(=O)NC=C(O)OC; 22.8; 23.2
- CNC(=O)NCC(=O)OC: CNC(O)=NC=C(O)OC; 37.5; 38.2
- CNC(=O)NCC(=O)OC: CN=C(O)NCC(=O)OC; 17.2; 17.7
- CNC(=O)NCC(=O)OC: CNC(O)=NCC(=O)OC; 14.4; 14.9
- CNC(=O)NCC(C)(C)C: CNC(O)=NCC(C)(C)C; 16.2; 16.3
- CNC(=O)NCC(C)(C)C: CN=C(O)NCC(C)(C)C; 15.8; 16.3